**Reaction enthalpies from bond strengths, calculated (gas phase, 298.15 K, bond dissociation enthalpies in kcal/mol, ±0.5 kcal/mol)**

COC(=O)CC(=O)C(=O)O + S → O=C(S)CC(=O)C(=O)O + CO; broken C-O in COC(=O)CC(=O)C(=O)O 101.2, S-H in S 90.9; formed C-S in O=C(S)CC(=O)C(=O)O 74.4, O-H in CO 104.7; ΔH 192.1 - 179.1 = 13.0 kcal/mol